# Calculated conformers (isolated molecules, atoms numbered as in the SMILES, hydrogens last, ±0.1 kcal/mol)

## CS[C@@H]1CNCN[C@H]1C(=O)Cc1cc(NC2CCCC2)nnn1

conformer: shape | energy above the lowest (kcal/mol)
1: C1-S2-C3-C4 -124°; N7-C8-C9-O10 79°; C8-C9-C11-C12 90°; C9-C11-C12-C13 111°; C13-C14-N15-C16 -6°; S2 on C3 equatorial; C9 on C8 equatorial; hydrogen bond N7-H···N23 2.24 Å | 0.00
2: C1-S2-C3-C4 -125°; N7-C8-C9-O10 101°; C8-C9-C11-C12 102°; C9-C11-C12-C13 87°; C13-C14-N15-C16 -176°; S2 on C3 equatorial; C9 on C8 equatorial; hydrogen bond N7-H···N23 2.22 Å | 0.33
3: C1-S2-C3-C4 75°; N7-C8-C9-O10 -122°; C8-C9-C11-C12 -155°; C9-C11-C12-C13 -82°; C13-C14-N15-C16 -176°; S2 on C3 equatorial; C9 on C8 equatorial | 1.08
4: C1-S2-C3-C4 -163°; N7-C8-C9-O10 149°; C8-C9-C11-C12 147°; C9-C11-C12-C13 104°; C13-C14-N15-C16 -175°; S2 on C3 axial; C9 on C8 axial | 1.26
5: C1-S2-C3-C4 -160°; N7-C8-C9-O10 -15°; C8-C9-C11-C12 52°; C9-C11-C12-C13 58°; C13-C14-N15-C16 -1°; S2 on C3 axial; C9 on C8 axial | 2.70

## CS(=O)(=O)c1ccncc1NC(=O)Nc1nnc(C(=O)CBr)o1

1: C1-S2-C5-C6 105°; C9-C10-N11-C12 -1°; C10-N11-C12-O13 3°; N11-C12-N14-C15 22°; C12-N14-C15-N16 -3°; hydrogen bond N11-H···O3 2.02 Å; hydrogen bond N11-H···N16 2.14 Å | 0.00
2: C1-S2-C5-C6 103°; C9-C10-N11-C12 0°; C10-N11-C12-O13 5°; N11-C12-N14-C15 24°; C12-N14-C15-N16 -4°; hydrogen bond N11-H···O4 2.00 Å; hydrogen bond N11-H···N16 2.16 Å | 0.22
3: C1-S2-C5-C6 103°; C9-C10-N11-C12 -7°; C10-N11-C12-O13 -1°; N11-C12-N14-C15 1°; C12-N14-C15-N16 -145°; hydrogen bond N11-H···O3 1.91 Å | 0.80
4: C1-S2-C5-C6 108°; C9-C10-N11-C12 -27°; C10-N11-C12-O13 154°; N11-C12-N14-C15 -29°; C12-N14-C15-N16 172°; hydrogen bond N11-H···O3 2.07 Å | 4.19
5: C1-S2-C5-C6 83°; C9-C10-N11-C12 -123°; C10-N11-C12-O13 13°; N11-C12-N14-C15 9°; C12-N14-C15-N16 -10°; hydrogen bond N11-H···N16 1.93 Å | 4.24

## CC#CNC(=S)NCF

1: C3-N4-C5-S6 178°; N4-C5-N7-C8 173°; C5-N7-C8-F9 -91° | 0.00
2: C3-N4-C5-S6 180°; N4-C5-N7-C8 -180°; C5-N7-C8-F9 -179° | 2.28
3: C3-N4-C5-S6 4°; N4-C5-N7-C8 17°; C5-N7-C8-F9 -76° | 4.53
4: C3-N4-C5-S6 155°; N4-C5-N7-C8 -22°; C5-N7-C8-F9 107° | 5.33
5: C3-N4-C5-S6 0°; N4-C5-N7-C8 170°; C5-N7-C8-F9 -85° | 5.65

16
CC#CNC(=S)NCF conformer 1, 0.00 kcal/mol
C 1.7243 -2.2858 -1.6740
C 0.6274 -1.7666 -0.8626
C -0.2950 -1.3564 -0.2027
N -1.3051 -0.8480 0.5354
C -1.3704 0.4486 0.9842
S -2.6779 0.9684 1.8471
N -0.2777 1.1869 0.6682
C -0.1862 2.5796 0.9054
F -0.6374 3.2977 -0.1896
H 2.3474 -2.9713 -1.1037
H 2.3502 -1.4676 -2.0251
H 1.3394 -2.8096 -2.5465
H -2.0977 -1.4194 0.7746
H 0.4131 0.7539 0.0744
H -0.8083 2.8351 1.7565
H 0.8539 2.8544 1.0582

16
CC#CNC(=S)NCF conformer 2, 2.28 kcal/mol
C 0.5052 3.2246 -0.6092
C 0.7268 1.9433 0.0551
C 0.9293 0.8942 0.6148
N 1.1066 -0.3085 1.2004
C 0.3895 -1.4358 0.8759
S 0.6672 -2.8803 1.6427
N -0.5240 -1.2664 -0.0844
C -1.3613 -2.3490 -0.5352
F -2.1539 -1.8253 -1.5261
H -0.2546 3.1175 -1.3811
H 0.1636 3.9780 0.0976
H 1.4179 3.5797 -1.0830
H 1.7981 -0.4343 1.9196
H -0.6557 -0.3622 -0.5128
H -0.7618 -3.1590 -0.9449
H -1.9928 -2.7164 0.2707

16
CC#CNC(=S)NCF conformer 3, 4.53 kcal/mol
C -1.5659 1.6378 3.0222
C -1.0495 0.9631 1.8366
C -0.5897 0.3982 0.8794
N -0.1017 -0.2243 -0.2202
C 1.2339 -0.4801 -0.3952
S 2.4028 -0.1599 0.7121
N 1.5091 -1.0444 -1.6145
C 0.6337 -1.0414 -2.7176
F -0.3955 -1.9779 -2.5563
H -0.7507 1.8349 3.7160
H -2.3016 1.0185 3.5312
H -2.0319 2.5868 2.7646
H -0.7591 -0.7289 -0.7958
H 2.4448 -1.3921 -1.7154
H 0.1392 -0.0788 -2.8337
H 1.1821 -1.3116 -3.6135

16
CC#CNC(=S)NCF conformer 4, 5.33 kcal/mol
C 0.5560 0.6950 2.8023
C -0.2139 0.6519 1.5643
C -0.8233 0.5785 0.5289
N -1.5007 0.4913 -0.6430
C -1.2735 -0.4174 -1.6461
S -2.4835 -0.8183 -2.6988
N -0.0289 -0.9582 -1.7484
C 1.1982 -0.4377 -1.2548
F 1.6482 -1.1431 -0.1518
H 0.0073 0.2344 3.6213
H 0.7970 1.7193 3.0793
H 1.4875 0.1481 2.6661
H -2.4356 0.8658 -0.6730
H 0.0183 -1.6652 -2.4616
H 1.0860 0.6008 -0.9629
H 1.9611 -0.5454 -2.0217

## Cc1ccc(C[C@@H](CC#N)CC=O)cc1

1: C4-C5-C6-C7 72°; C5-C6-C7-C8 56°; C6-C7-C8-C9 61°; C6-C7-C11-C12 168°; C7-C11-C12-O13 -3° | 0.00
2: C4-C5-C6-C7 110°; C5-C6-C7-C8 175°; C6-C7-C8-C9 65°; C6-C7-C11-C12 169°; C7-C11-C12-O13 -3° | 0.52
3: C4-C5-C6-C7 73°; C5-C6-C7-C8 60°; C6-C7-C8-C9 63°; C6-C7-C11-C12 72°; C7-C11-C12-O13 8° | 0.52
4: C4-C5-C6-C7 106°; C5-C6-C7-C8 180°; C6-C7-C8-C9 -64°; C6-C7-C11-C12 -62°; C7-C11-C12-O13 -3° | 1.83
5: C4-C5-C6-C7 73°; C5-C6-C7-C8 56°; C6-C7-C8-C9 56°; C6-C7-C11-C12 165°; C7-C11-C12-O13 100° | 2.19